Bonds broken and formed, computed (gas phase, 298.15 K, bond dissociation enthalpies in kJ/mol, from a machine-learned potential, ±1.9 kJ/mol)

COC(=S)CN(C)C + [H][H] → C + CN(C)CC(O)=S; broken C-O in COC(=S)CN(C)C 261.8, H-H in [H][H] 435.4; formed C-H in C 438.0, O-H in CN(C)CC(O)=S 361.3; ΔH 697.2 - 799.3 = -102.1 kJ/mol

COCOC(C)=S + [H][H] → CC=S + COCO; broken C-O in COCOC(C)=S 384.6, H-H in [H][H] 435.4; formed C-H in CC=S 383.1, O-H in COCO 439.5; ΔH 820.0 - 822.6 = -2.6 kJ/mol